Conformers, calculated (isolated molecules, atoms numbered as in the SMILES, hydrogens last, ±0.1 kcal/mol)

C(=N\[C@H]1CCCOCC1)/c1ccc[nH]1:

conformer: shape, ΔE (kcal/mol)
1: C1-N2-C3-C4 120°; N2-C1-C10-C11 -180°, 0.00
2: C1-N2-C3-C4 115°; N2-C1-C10-C11 180°, 1.73
3: C1-N2-C3-C4 115°; N2-C1-C10-C11 -180°, 2.82
4: C1-N2-C3-C4 109°; N2-C1-C10-C11 -179°, 2.92
5: C1-N2-C3-C4 -104°; N2-C1-C10-C11 -180°, 3.83

Oc1cc(Cl)[nH]n1:

1: H8-O1-C2-C3 -180°, 0.00
2: H8-O1-C2-C3 0°, 3.23

10
Oc1cc(Cl)[nH]n1 conformer 1, 0.00 kcal/mol
O 0.2869 2.2688 -0.1475
C 0.1129 0.9444 0.0123
C 0.0919 0.0002 -1.0332
C -0.1107 -1.1843 -0.3677
Cl -0.2523 -2.7751 -0.9540
N -0.1951 -0.9178 0.9478
N -0.0583 0.4073 1.2061
H 0.2621 2.6667 0.7282
H 0.2049 0.1573 -2.0884
H -0.3424 -1.5675 1.6964

10
Oc1cc(Cl)[nH]n1 conformer 2, 3.23 kcal/mol
O -1.9146 -1.1198 -0.6626
C -0.8511 -0.4675 -0.1487
C 0.3103 -0.0160 -0.8154
C 1.0353 0.5698 0.1947
Cl 2.5509 1.3421 0.1693
N 0.3289 0.4505 1.3306
N -0.8491 -0.1915 1.1410
H -1.7736 -1.2456 -1.6019
H 0.5812 -0.0972 -1.8514
H 0.5819 0.7753 2.2443

CC(C)(C)N1C[C@H]2[C@H](OC[C@H]2O)[C@@H]1C(=O)O:

1: C1-C2-N5-C6 172°; C10-C11-O12-H33 62°; C8-C13-C14-O15 -86°; C13-C14-O16-H35 -174°; hydrogen bond O12-H···O15 2.04 Å, 0.00
2: C1-C2-N5-C6 -61°; C10-C11-O12-H33 81°; C8-C13-C14-O15 91°; C13-C14-O16-H35 174°; hydrogen bond O12-H···N5 2.10 Å, 1.11

CC(C)(C)N1C[C@H]2[C@H](OC[C@@H]2O)[C@H]1C(=O)O:

1: C1-C2-N5-C6 67°; C10-C11-O12-H33 -179°; C8-C13-C14-O15 -69°; C13-C14-O16-H35 3°; hydrogen bond O16-H···N5 1.86 Å, 0.00
2: C1-C2-N5-C6 66°; C10-C11-O12-H33 63°; C8-C13-C14-O15 -69°; C13-C14-O16-H35 3°; hydrogen bond O16-H···N5 1.87 Å, 0.23
3: C1-C2-N5-C6 -171°; C10-C11-O12-H33 -55°; C8-C13-C14-O15 -68°; C13-C14-O16-H35 2°; hydrogen bond O16-H···N5 1.86 Å, 0.63
4: C1-C2-N5-C6 59°; C10-C11-O12-H33 -41°; C8-C13-C14-O15 -128°; C13-C14-O16-H35 180°, 1.65
5: C1-C2-N5-C6 -62°; C10-C11-O12-H33 54°; C8-C13-C14-O15 -127°; C13-C14-O16-H35 180°, 2.76

CC(C)(C)N1C[C@H]2[C@@H](OC[C@H]2O)[C@H]1C(=O)O:

1: C1-C2-N5-C6 -169°; C10-C11-O12-H33 -63°; C8-C13-C14-O15 -76°; C13-C14-O16-H35 6°; hydrogen bond O16-H···N5 1.88 Å, 0.00
2: C1-C2-N5-C6 -49°; C10-C11-O12-H33 -179°; C8-C13-C14-O15 79°; C13-C14-O16-H35 175°, 1.22
3: C1-C2-N5-C6 -50°; C10-C11-O12-H33 56°; C8-C13-C14-O15 79°; C13-C14-O16-H35 175°, 2.38
4: C1-C2-N5-C6 -50°; C10-C11-O12-H33 -68°; C8-C13-C14-O15 150°; C13-C14-O16-H35 12°; hydrogen bond O16-H···O9 1.77 Å, 2.74

CC(C)(C)N1C[C@H]2[C@@H](OC[C@H]2O)[C@@H]1C(=O)O:

1: C1-C2-N5-C6 64°; C10-C11-O12-H33 -61°; C8-C13-C14-O15 88°; C13-C14-O16-H35 -9°; hydrogen bond O16-H···N5 1.94 Å, 0.00
2: C1-C2-N5-C6 61°; C10-C11-O12-H33 178°; C8-C13-C14-O15 -74°; C13-C14-O16-H35 -175°, 2.21
3: C1-C2-N5-C6 61°; C10-C11-O12-H33 -62°; C8-C13-C14-O15 -73°; C13-C14-O16-H35 -175°, 2.63
4: C1-C2-N5-C6 178°; C10-C11-O12-H33 59°; C8-C13-C14-O15 -70°; C13-C14-O16-H35 -175°, 2.78
5: C1-C2-N5-C6 -58°; C10-C11-O12-H33 179°; C8-C13-C14-O15 -118°; C13-C14-O16-H35 -8°; hydrogen bond O16-H···O9 2.25 Å, 5.07